Relaxed molecules: computed positions (Å); atoms in the order of the SMILES, hydrogens last

C#CC[C@](N)(O)CC(C)=O:

Bonds of each atom but hydrogen, with their lengths:
C1: C2 1.206, H11 1.061
C2: C1 1.206, C3 1.458
C3: C2 1.458, C4 1.531, H12 1.091, H13 1.090
C4: C3 1.531, N5 1.442, O6 1.424, C7 1.526
N5: C4 1.442, H14 1.012, H15 1.013
O6: C4 1.424, H16 0.964
C7: C4 1.526, C8 1.510, H17 1.091, H18 1.094
C8: C7 1.510, C9 1.503, O10 1.217
C9: C8 1.503, H19 1.089, H20 1.091, H21 1.086
O10: C8 1.217

Positions:
C1 0.669 2.945 1.673
C2 1.103 2.211 0.820
C3 1.610 1.335 -0.230
C4 0.987 -0.063 -0.232
N5 1.336 -0.741 0.992
O6 1.522 -0.668 -1.405
C7 -0.533 0.025 -0.336
C8 -1.229 -1.310 -0.449
C9 -2.727 -1.292 -0.329
O10 -0.619 -2.347 -0.631
H11 0.297 3.587 2.431
H12 2.690 1.215 -0.129
H13 1.430 1.784 -1.207
H14 1.001 -1.696 0.963
H15 2.344 -0.779 1.083
H16 1.132 -1.549 -1.444
H17 -0.935 0.562 0.524
H18 -0.800 0.604 -1.225
H19 -3.150 -0.546 -1.000
H20 -2.999 -1.003 0.687
H21 -3.130 -2.275 -0.553

O=C(Cc1ccncc1)NC[C@H]1CO1:

Bonds of each atom but hydrogen, with their lengths:
O1: C2 1.219
C2: O1 1.219, C3 1.526, N10 1.353
C3: C2 1.526, C4 1.499, H15 1.090, H16 1.090
C4: C3 1.499, C5 1.395, C9 1.391
C5: C4 1.395, C6 1.390, H17 1.082
C6: C5 1.390, N7 1.335, H18 1.082
N7: C6 1.335, C8 1.336
C8: N7 1.336, C9 1.390, H19 1.082
C9: C4 1.391, C8 1.390, H20 1.082
N10: C2 1.353, C11 1.449, H21 1.005
C11: N10 1.449, C12 1.500, H22 1.088, H23 1.090
C12: C11 1.500, C13 1.459, O14 1.431, H24 1.084
C13: C12 1.459, O14 1.432, H25 1.081, H26 1.083
O14: C12 1.431, C13 1.432

Positions:
O1 0.050 -2.379 1.549
C2 -0.117 -1.547 0.674
C3 -1.359 -1.597 -0.212
C4 -1.444 -0.569 -1.299
C5 -1.879 0.730 -1.036
C6 -1.904 1.661 -2.068
N7 -1.538 1.389 -3.323
C8 -1.128 0.142 -3.570
C9 -1.061 -0.856 -2.605
N10 0.770 -0.555 0.428
C11 1.908 -0.348 1.301
C12 1.532 0.468 2.502
C13 2.428 1.490 3.033
O14 1.298 1.854 2.232
H15 -2.207 -1.511 0.467
H16 -1.390 -2.604 -0.628
H17 -2.193 1.017 -0.041
H18 -2.237 2.673 -1.879
H19 -0.836 -0.068 -4.591
H20 -0.714 -1.845 -2.873
H21 0.515 0.180 -0.209
H22 2.686 0.165 0.739
H23 2.273 -1.326 1.613
H24 0.802 0.016 3.164
H25 2.359 1.772 4.074
H26 3.388 1.648 2.558

C=C/C=C(\CCl)C(=O)OC:

Bonds of each atom but hydrogen, with their lengths:
C1: C2 1.340, H11 1.079, H12 1.082
C2: C1 1.340, C3 1.449, H13 1.083
C3: C2 1.449, C4 1.347, H14 1.082
C4: C3 1.347, C5 1.491, C7 1.484
C5: C4 1.491, Cl6 1.798, H15 1.085, H16 1.083
Cl6: C5 1.798
C7: C4 1.484, O8 1.209, O9 1.341
O8: C7 1.209
O9: C7 1.341, C10 1.431
C10: O9 1.431, H17 1.087, H18 1.086, H19 1.084

C3=C4 Z: C2 and C5 on the same side

Positions:
C1 -1.655 -2.946 -0.633
C2 -0.627 -2.120 -0.869
C3 -0.455 -0.882 -0.136
C4 0.559 -0.012 -0.309
C5 1.680 -0.229 -1.268
Cl6 1.235 0.336 -2.916
C7 0.618 1.260 0.453
O8 1.541 2.038 0.380
O9 -0.452 1.462 1.236
C10 -0.407 2.679 1.988
H11 -1.782 -3.861 -1.191
H12 -2.393 -2.714 0.123
H13 0.089 -2.367 -1.643
H14 -1.218 -0.638 0.592
H15 2.547 0.352 -0.973
H16 1.942 -1.276 -1.362
H17 -0.350 3.534 1.320
H18 0.456 2.685 2.647
H19 -1.327 2.699 2.560

CS[C@H](N)C(=O)NCCc1ccccc1:

Bonds of each atom but hydrogen, with their lengths:
C1: S2 1.799, H16 1.087, H17 1.087, H18 1.089
S2: C1 1.799, C3 1.820
C3: S2 1.820, N4 1.440, C5 1.538, H19 1.096
N4: C3 1.440, H20 1.014, H21 1.008
C5: C3 1.538, O6 1.221, N7 1.346
O6: C5 1.221
N7: C5 1.346, C8 1.446, H22 1.009
C8: N7 1.446, C9 1.529, H23 1.088, H24 1.092
C9: C8 1.529, C10 1.504, H25 1.090, H26 1.091
C10: C9 1.504, C11 1.396, C15 1.394
C11: C10 1.396, C12 1.389, H27 1.083
C12: C11 1.389, C13 1.391, H28 1.081
C13: C12 1.391, C14 1.388, H29 1.081
C14: C13 1.388, C15 1.392, H30 1.081
C15: C10 1.394, C14 1.392, H31 1.084

C3 [C@H]: H19, N4, C5 anticlockwise seen from S2

Positions:
C1 -1.872 -2.334 0.358
S2 -1.064 -1.779 1.866
C3 -2.087 -0.312 2.201
N4 -3.480 -0.651 2.340
C5 -1.960 0.783 1.128
O6 -2.924 1.475 0.841
N7 -0.730 0.942 0.604
C8 -0.434 1.946 -0.394
C9 0.134 1.321 -1.669
C10 1.436 0.612 -1.413
C11 2.628 1.335 -1.336
C12 3.828 0.701 -1.040
C13 3.854 -0.671 -0.810
C14 2.676 -1.402 -0.885
C15 1.477 -0.763 -1.186
H16 -1.439 -3.296 0.096
H17 -2.937 -2.442 0.547
H18 -1.709 -1.627 -0.454
H19 -1.633 0.100 3.109
H20 -4.035 0.160 2.091
H21 -3.694 -0.943 3.281
H22 -0.030 0.257 0.848
H23 -1.365 2.469 -0.601
H24 0.283 2.665 0.009
H25 -0.599 0.627 -2.080
H26 0.284 2.116 -2.401
H27 2.614 2.403 -1.518
H28 4.742 1.277 -0.993
H29 4.788 -1.164 -0.580
H30 2.688 -2.469 -0.711
H31 0.562 -1.341 -1.250

C=C[C@H](S/C=C/C(F)(F)F)S(C)(=O)=O:

Bonds of each atom but hydrogen, with their lengths:
C1: C2 1.330, H15 1.080, H16 1.082
C2: C1 1.330, C3 1.493, H17 1.083
C3: C2 1.493, S4 1.811, S11 1.812, H18 1.091
S4: C3 1.811, C5 1.748
C5: S4 1.748, C6 1.332, H19 1.082
C6: C5 1.332, C7 1.490, H20 1.081
C7: C6 1.490, F8 1.332, F9 1.341, F10 1.340
F8: C7 1.332
F9: C7 1.341
F10: C7 1.340
S11: C3 1.812, C12 1.766, O13 1.432, O14 1.435
C12: S11 1.766, H21 1.084, H22 1.087, H23 1.089
O13: S11 1.432
O14: S11 1.435

C3 [C@H]: H18, S4, S11 anticlockwise seen from C2
C5=C6 E: S4 and C7 on opposite sides

Positions:
C1 1.642 -2.642 1.113
C2 1.122 -1.477 0.737
C3 -0.345 -1.278 0.540
S4 -0.790 -0.652 -1.100
C5 0.214 0.773 -1.236
C6 0.580 1.237 -2.430
C7 1.332 2.515 -2.581
F8 1.650 3.069 -1.412
F9 0.622 3.417 -3.274
F10 2.472 2.322 -3.258
S11 -0.973 -0.253 1.896
C12 -2.687 -0.021 1.537
O13 -0.875 -1.045 3.085
O14 -0.318 1.022 1.820
H15 2.707 -2.756 1.250
H16 1.017 -3.506 1.297
H17 1.753 -0.612 0.574
H18 -0.875 -2.227 0.630
H19 0.453 1.296 -0.320
H20 0.347 0.730 -3.356
H21 -2.802 0.573 0.638
H22 -3.168 -0.991 1.443
H23 -3.076 0.507 2.406

C[S@](=O)[C@@H]1COOO1:

Bonds of each atom but hydrogen, with their lengths:
C1: S2 1.792, H9 1.086, H10 1.087, H11 1.088
S2: C1 1.792, O3 1.486, C4 1.843
O3: S2 1.486
C4: S2 1.843, C5 1.540, O8 1.407, H12 1.088
C5: C4 1.540, O6 1.422, H13 1.086, H14 1.087
O6: C5 1.422, O7 1.424
O7: O6 1.424, O8 1.459
O8: C4 1.407, O7 1.459

Positions:
C1 -1.367 -1.223 0.133
S2 -1.040 0.178 1.202
O3 -1.780 1.343 0.651
C4 0.707 0.498 0.711
C5 0.813 1.022 -0.733
O6 1.805 0.178 -1.303
O7 1.543 -1.059 -0.647
O8 1.528 -0.644 0.752
H9 -1.252 -0.938 -0.909
H10 -0.698 -2.038 0.397
H11 -2.400 -1.500 0.334
H12 1.088 1.199 1.451
H13 1.195 2.037 -0.788
H14 -0.140 0.948 -1.251